## Computed reaction enthalpies from bond strengths (isolated molecules, 298.15 K, bond dissociation enthalpies in kJ/mol, from a machine-learned potential, ±2 kJ/mol)

NC(=O)CCCO + hydrogen peroxide, OO → NC(=O)CC(O)CO + water, O: ΔH -284 kJ/mol
  broken: C-H in NC(=O)CCCO 413, O-O in hydrogen peroxide, OO 210
  formed: C-O in NC(=O)CC(O)CO 411, H-O in water, O 496

BrC1COCCSC1 + hydrogen chloride, Cl → ClC1CSCC(Br)CO1 + hydrogen, [H][H]: ΔH 29 kJ/mol
  broken: C-H in BrC1COCCSC1 379, Cl-H in hydrogen chloride, Cl 431
  formed: C-Cl in ClC1CSCC(Br)CO1 346, H-H in hydrogen, [H][H] 435

CP(C)C1C=CCC=C1 + hydrogen sulfide, S → SC1C=CCC=C1 + CPC: ΔH 36 kJ/mol
  broken: C-P in CP(C)C1C=CCC=C1 206, S-H in hydrogen sulfide, S 380
  formed: C-S in SC1C=CCC=C1 215, P-H in CPC 335